**Proton affinities (calculated, gas phase, 298.15 K, from a machine-learned potential, ±1.9 kJ/mol)**

**CC(C)(C)CNCO**

ion formed: atom; proton affinity (kJ/mol)
CC(C)(C)C[NH2+]CO: N; 936

**CC(C)CNCBr**

CC(C)C[NH2+]CBr: N; 892

**CC(C)CNCC(=O)O**

CC(C)C[NH2+]CC(=O)O: N; 940

**CC(C)CNCC(C)C**

CC(C)C[NH2+]CC(C)C: N; 969

**CC(C)CNCC(N)=O**

CC(C)C[NH2+]CC(N)=O: N; 958

**CC(C)CNCCO**

CC(C)C[NH2+]CCO: N; 968

**CC(C)CNCCl**

CC(C)C[NH2+]CCl: N; 894

**CC(C)CNCF**

CC(C)C[NH2+]CF: N; 890

**CC(C)CNCN**

CC(C)C[NH2+]CN: N; 966
CC(C)CNC[NH3+]: N; 930

**CC(C)CNCN(C)C**

CC(C)CNC[NH+](C)C: N; 982
CC(C)C[NH2+]CN(C)C: N; 965

**CC(C)CNCS**

CC(C)C[NH2+]CS: N; 928

**CCCNC**

CCC[NH2+]C: N; 946